**Calculated vibrations of C#CCS(=O)(=O)NCOC, C5H9NO3S (isolated molecules, harmonic)**

Vibrational wavenumbers, cm⁻¹: 47, 74, 106, 122, 135, 191, 226, 271, 306, 328, 380, 415, 459, 470, 532, 583, 621, 652, 671, 748, 840, 912, 944, 980, 1067, 1101, 1166, 1180, 1187, 1214, 1230, 1287, 1337, 1405, 1419, 1440, 1467, 1481, 1501, 1504, 1518, 2183, 3010, 3045, 3072, 3077, 3136, 3151, 3161, 3461, 3601
Zero-point energy: 92.1 kcal/mol
Entropy at 298.15 K (vibrations below 60 cm^-1 counted as 60): 436.2 J/(mol K)
Rotational constants (GHz): 1.419, 1.119, 0.758